**Bonds broken and formed (calculated, isolated molecules, 298.15 K, bond dissociation enthalpies in kcal/mol, ±0.5 kcal/mol)**

NC(=O)c1csc(N)n1 + hydrogen fluoride (F) -> NF + NC(=O)c1cscn1: ΔH 60.8 kcal/mol
  broken: N-C in NC(=O)c1csc(N)n1 106.5, F-H in hydrogen fluoride (F) 136.3
  formed: N-F in NF 69.7, C-H in NC(=O)c1cscn1 112.3

CN=C(CC1CO1)OC(F)(F)F + water (O) -> CN=C(CO)OC(F)(F)F + ethylene oxide (C1CO1): ΔH 16.2 kcal/mol
  broken: C-C in CN=C(CC1CO1)OC(F)(F)F 87.2, O-H in water (O) 118.6
  formed: C-O in CN=C(CO)OC(F)(F)F 85.7, C-H in ethylene oxide (C1CO1) 103.9